Distorted molecules, calculated forces (meV/Å, ±9) and positions (Å). Atoms in the order of the SMILES, hydrogens last

CO/C(C)=N/Cc1ccncc1

Energy above the relaxed shape: 382 meV

{"atoms": ["C", "O", "C", "C", "N", "C", "C", "C", "C", "N", "C", "C", "H", "H", "H", "H", "H", "H", "H", "H", "H", "H", "H", "H"],
 "forces": [[1498.0, 577.0, -1271.0], [-1461.0, -788.0, -477.0], [1875.0, -1317.0, -3808.0], [1273.0, -82.0, -155.0], [-2323.0, 1096.0, 2725.0], [1403.0, -403.0, 1816.0], [-438.0, 191.0, -1094.0], [944.0, 229.0, 28.0], [-1579.0, -80.0, 883.0], [2303.0, 211.0, -1082.0], [-1430.0, -490.0, 249.0], [-10.0, 348.0, 978.0], [-532.0, 2.0, 219.0], [-237.0, 306.0, 240.0], [73.0, -347.0, 1483.0], [-352.0, 161.0, -43.0], [-51.0, 68.0, -70.0], [-496.0, 207.0, 839.0], [-93.0, -122.0, -252.0], [-496.0, 472.0, -625.0], [-544.0, -314.0, -109.0], [471.0, -119.0, -642.0], [271.0, 284.0, 222.0], [-70.0, -92.0, -54.0]],
 "positions": [[3.042, 0.413, -1.42], [2.26, -0.396, -2.241], [0.974, -0.6, -1.779], [0.188, -1.471, -2.756], [0.622, -0.074, -0.736], [-0.785, -0.331, -0.356], [-1.062, 0.181, 1.06], [-2.336, 0.014, 1.604], [-2.591, 0.535, 2.86], [-1.745, 1.22, 3.616], [-0.499, 1.39, 3.039], [-0.13, 0.902, 1.78], [4.028, 0.472, -1.92], [2.638, 1.408, -1.336], [3.177, -0.047, -0.488], [-0.71, -0.968, -3.071], [-0.079, -2.41, -2.27], [0.811, -1.693, -3.655], [-0.959, -1.406, -0.303], [-1.483, 0.091, -1.04], [-3.079, -0.493, 1.033], [-3.575, 0.421, 3.352], [0.206, 1.927, 3.637], [0.861, 1.097, 1.397]]}

CC(=[N+]=[N-])C(F)(F)F

Energy above the relaxed shape: 1523 meV

{"atoms": ["C", "C", "N", "N", "C", "F", "F", "F", "H", "H", "H"],
 "forces": [[206.0, 23.0, -131.0], [242.0, -662.0, 791.0], [-349.0, -166.0, 443.0], [225.0, 95.0, -272.0], [886.0, -1229.0, 1207.0], [-86.0, 40.0, 1439.0], [-564.0, -1201.0, 541.0], [-525.0, 3127.0, -4054.0], [-28.0, 0.0, -9.0], [-13.0, 11.0, -10.0], [4.0, -39.0, 54.0]],
 "positions": [[-0.609, 0.893, -0.899], [-0.23, -0.058, 0.193], [-1.072, -0.382, 1.125], [-1.826, -0.651, 1.931], [1.123, -0.657, 0.281], [1.425, -1.371, -0.815], [2.078, 0.282, 0.377], [1.277, -1.706, 1.653], [0.039, 1.769, -0.893], [-0.534, 0.415, -1.875], [-1.635, 1.225, -0.76]]}

COCNC(=O)NC(C)C

Energy above the relaxed shape: 3007 meV

{"atoms": ["C", "O", "C", "N", "C", "O", "N", "C", "C", "C", "H", "H", "H", "H", "H", "H", "H", "H", "H", "H", "H", "H", "H", "H"],
 "forces": [[3614.0, -2664.0, -4450.0], [-1049.0, -1122.0, 567.0], [2234.0, -1791.0, -629.0], [-1502.0, -652.0, 2137.0], [694.0, 1642.0, -229.0], [-954.0, 877.0, -1071.0], [-1897.0, -3324.0, 5885.0], [2382.0, 553.0, -2490.0], [-4844.0, -2447.0, -7429.0], [282.0, 2518.0, -3312.0], [-398.0, 2119.0, 792.0], [801.0, -894.0, 3428.0], [-3426.0, 1259.0, -573.0], [1018.0, 1724.0, 273.0], [354.0, -581.0, 815.0], [-73.0, 939.0, -2325.0], [45.0, 876.0, -1525.0], [-497.0, 369.0, 121.0], [6693.0, -90.0, 1673.0], [95.0, 229.0, 453.0], [-2999.0, 2074.0, 4326.0], [-58.0, -637.0, 823.0], [-456.0, -397.0, 2504.0], [-54.0, -577.0, 239.0]],
 "positions": [[0.033, -3.051, 1.092], [0.883, -1.929, 0.937], [0.502, -1.015, 1.969], [-0.724, -0.475, 1.768], [-0.986, 0.423, 0.784], [-1.93, 1.154, 0.96], [-0.034, 0.506, -0.282], [-0.344, 1.365, -1.319], [0.152, 2.791, -0.906], [0.528, 0.772, -2.46], [0.328, -3.909, 0.328], [0.173, -3.618, 1.918], [-0.956, -2.933, 0.97], [1.345, -0.399, 1.938], [0.454, -1.516, 2.908], [-1.237, -0.512, 2.686], [0.455, -0.403, -0.233], [-1.38, 1.305, -1.6], [1.09, 2.803, -0.762], [-0.026, 3.367, -1.835], [-0.462, 3.127, -0.238], [0.276, -0.209, -2.832], [0.52, 1.318, -3.535], [1.582, 0.895, -2.205]]}

CC(C)(C)c1cc([SiH3])on1

Energy above the relaxed shape: 1837 meV

{"atoms": ["C", "C", "C", "C", "C", "C", "C", "Si", "O", "N", "H", "H", "H", "H", "H", "H", "H", "H", "H", "H", "H", "H", "H"],
 "forces": [[-4.0, 15.0, -15.0], [30.0, -4.0, -13.0], [-21.0, 6.0, -16.0], [-6.0, -8.0, -16.0], [73.0, 143.0, -157.0], [-66.0, 183.0, -377.0], [-885.0, -142.0, -2126.0], [1272.0, 4776.0, 3351.0], [-4.0, -147.0, 285.0], [182.0, -21.0, 46.0], [-11.0, -4.0, 3.0], [0.0, 3.0, 4.0], [-4.0, -4.0, 7.0], [12.0, -9.0, -1.0], [3.0, 1.0, -7.0], [3.0, -3.0, 28.0], [1.0, 4.0, 4.0], [2.0, 2.0, 2.0], [1.0, 0.0, 16.0], [-28.0, -45.0, -14.0], [1495.0, -1361.0, -470.0], [-1374.0, -1165.0, 765.0], [-672.0, -2224.0, -1297.0]],
 "positions": [[-1.446, 1.101, -1.849], [-0.298, 0.244, -1.326], [-0.452, -1.191, -1.84], [1.036, 0.818, -1.812], [-0.291, 0.217, 0.179], [0.616, -0.48, 1.034], [0.199, -0.185, 2.292], [0.709, -1.037, 3.747], [-0.879, 0.631, 2.218], [-1.178, 0.876, 0.879], [-2.408, 0.714, -1.518], [-1.36, 2.128, -1.499], [-1.426, 1.101, -2.939], [0.363, -1.826, -1.494], [-1.392, -1.625, -1.499], [-0.446, -1.195, -2.931], [1.171, 1.839, -1.456], [1.877, 0.219, -1.462], [1.058, 0.827, -2.902], [1.447, -1.102, 0.753], [1.996, -1.541, 3.752], [-0.221, -1.414, 4.705], [1.21, 0.521, 4.739]]}